## Computed reaction energies (isolated molecules, 298.15 K, ±3 kJ/mol)

reaction	type	reaction enthalpy (kJ/mol)	Gibbs energy of reaction (kJ/mol)	log10 K
CNc1cccc(C2CC2)c1 + hydrogen, [H][H] -> CNc1cccc(C(C)C)c1	opening of the three-membered ring with hydrogen	-153.1	-120.0	21.0